Computed bond strengths (gas phase, 298.15 K, some bonds left out, machine-learned potential, ±2 kJ/mol):

CC(C)(C)C1CCCC1C(=O)OO:

| bond | radicals formed | bond dissociation enthalpy (kJ/mol) |
| --- | --- | --- |
| O-O | CC(C)(C)C1CCCC1C([O])=O + [OH] | 193 |
| C-O | CC(C)(C)C1CCCC1[C]=O + [O]O | 349 |
| C-C | C[C](C)C + O=C(OO)C1[CH]CCC1 | 350 |
| C-C | [CH3] + C[C](C)C1CCCC1C(=O)OO | 361 |
| C-H | CC(C)(C)C1CCC[C]1C(=O)OO + [H] | 382 |
| C-H | CC(C)(C)[C]1CCCC1C(=O)OO + [H] | 399 |
| C-H | CC(C)(C)C1[CH]CCC1C(=O)OO + [H] | 403 |
| C-H | CC(C)(C)C1C[CH]CC1C(=O)OO + [H] | 406 |
| O-H | CC(C)(C)C1CCCC1C(=O)O[O] + [H] | 406 |
| C-H | CC(C)(C)C1CC[CH]C1C(=O)OO + [H] | 408 |
| C-H | [CH2]C(C)(C)C1CCCC1C(=O)OO + [H] | 425 |

CC(C)(C)C1CCCC1C(F)(F)F:

| bond | radicals formed | bond dissociation enthalpy (kJ/mol) |
| --- | --- | --- |
| C-C | C[C](C)C + FC(F)(F)C1[CH]CCC1 | 346 |
| C-C | [CH3] + C[C](C)C1CCCC1C(F)(F)F | 362 |
| C-H | CC(C)(C)[C]1CCCC1C(F)(F)F + [H] | 403 |
| C-H | CC(C)(C)C1[CH]CCC1C(F)(F)F + [H] | 405 |
| C-C | CC(C)(C)C1[CH]CCC1 + F[C](F)F | 411 |
| C-H | CC(C)(C)C1C[CH]CC1C(F)(F)F + [H] | 411 |
| C-H | CC(C)(C)C1CC[CH]C1C(F)(F)F + [H] | 412 |
| C-H | CC(C)(C)C1CCC[C]1C(F)(F)F + [H] | 414 |
| C-H | [CH2]C(C)(C)C1CCCC1C(F)(F)F + [H] | 425 |
| C-F | CC(C)(C)C1CCCC1[C](F)F + [F] | 533 |